Relaxed molecules: computed positions (Å); atoms in the order of the SMILES, hydrogens last

COC[C@H](CCF)OC(C)=O

atom	x (Å)	y (Å)	z (Å)
C1	-1.782	2.026	-1.346
O2	-1.041	0.856	-1.089
C3	-0.013	1.094	-0.155
C4	0.704	-0.204	0.149
C5	1.067	-1.005	-1.088
C6	1.873	-0.216	-2.088
F7	3.034	0.268	-1.488
O8	-0.139	-1.076	0.928
C9	-0.209	-0.815	2.246
C10	-1.106	-1.800	2.934
O11	0.379	0.089	2.784
H12	-1.145	2.813	-1.763
H13	-2.250	2.405	-0.433
H14	-2.554	1.770	-2.065
H15	-0.415	1.512	0.772
H16	0.713	1.813	-0.557
H17	1.590	0.032	0.735
H18	0.150	-1.336	-1.575
H19	1.625	-1.889	-0.779
H20	2.175	-0.842	-2.925
H21	1.317	0.640	-2.464
H22	-2.094	-1.774	2.478
H23	-0.710	-2.805	2.806
H24	-1.172	-1.554	3.987

Angles: C1–O2–C3 111°, O2–C3–C4 110°, C3–C4–C5 114°, C3–C4–O8 111°, C5–C4–O8 105°, C4–C5–C6 113°, C5–C6–F7 110°, C4–O8–C9 116°, O8–C9–C10 111°, O8–C9–O11 124°, C10–C9–O11 125°

CN(C)[C@@H]1C=C[C@@H](S(C)(=O)=O)C=C1

atom	x (Å)	y (Å)	z (Å)
C1	-1.152	0.915	2.504
N2	-0.045	1.573	1.828
C3	1.083	1.738	2.726
C4	0.326	0.913	0.569
C5	-0.764	1.126	-0.438
C6	-1.311	0.158	-1.174
C7	-0.873	-1.267	-1.076
S8	-0.268	-1.850	-2.673
C9	1.145	-0.844	-3.002
O10	0.174	-3.204	-2.498
O11	-1.274	-1.545	-3.650
C12	0.140	-1.523	-0.009
C13	0.681	-0.543	0.716
H14	-1.474	1.538	3.337
H15	-1.988	0.799	1.818
H16	-0.886	-0.077	2.897
H17	1.900	2.232	2.205
H18	0.780	2.367	3.561
H19	1.455	0.790	3.143
H20	1.216	1.449	0.218
H21	-1.119	2.146	-0.530
H22	-2.093	0.377	-1.886
H23	-1.739	-1.929	-0.954
H24	1.511	-1.177	-3.971
H25	1.891	-1.013	-2.232
H26	0.841	0.197	-3.045
H27	0.432	-2.553	0.143
H28	1.412	-0.797	1.474

Angles: C1–N2–C3 111°, C1–N2–C4 113°, C3–N2–C4 113°, N2–C4–C5 109°, N2–C4–C13 114°, C5–C4–C13 112°, C4–C5–C6 124°, C5–C6–C7 122°, C6–C7–S8 110°, C6–C7–C12 114°, S8–C7–C12 110°, C7–S8–C9 104°, C7–S8–O10 107°, C7–S8–O11 107°, C9–S8–O10 108°, C9–S8–O11 108°, O10–S8–O11 120°, C7–C12–C13 123°, C4–C13–C12 124°